Electron affinities of radicals (computed, isolated molecules, 298.15 K, machine-learned potential, ±0.6 kcal/mol)

radical	anion	electron affinity (kcal/mol)
[CH2]C(=O)OC(C)Cc1ccc(C)cc1	[CH2-]C(=O)OC(C)Cc1ccc(C)cc1	44.0